# Calculated geometry (isolated molecules, Å, at the energy minimum)

36
C14H20OSi
C -1.4971 0.0657 4.1700
H 0.3065 2.5687 1.4152
Si -0.1762 -0.4423 -2.8079
C 1.6447 1.1115 2.3081
C 1.2089 2.0106 1.1547
H -1.9280 -1.2779 -1.2796
C -0.4201 0.8147 3.7110
H 2.0237 1.7395 3.1151
C 0.3379 -1.0530 2.4101
H 0.0089 3.0308 -1.0018
C 1.5522 -0.9303 -3.3086
H -2.4949 -1.8354 4.1041
C -0.7389 -1.8060 2.8673
H -2.2906 -0.2259 -4.1008
H 2.2310 -0.9152 -2.4592
C -1.2650 -0.5200 -4.3309
H 1.9376 -0.2566 -4.0753
C -0.9107 -1.5844 -1.5280
H -0.8304 2.0177 -2.9613
H -0.2945 1.8363 4.0491
H -0.8574 -2.8276 2.5341
C -0.2787 1.3696 -2.2826
H 1.9763 2.7601 0.9326
H -0.3264 -1.6083 -0.6112
C 0.5091 0.2673 2.8249
H -1.2950 -1.5321 -4.7375
H 1.0481 -1.4833 1.7179
H 1.5424 -1.9375 -3.7299
H -0.8970 0.1414 -5.1174
O 1.3833 0.1330 -0.3133
H -0.9619 -2.5973 -1.9333
C 0.9602 1.2600 -0.1339
H -2.2034 0.5052 4.8605
H 2.4609 0.4736 1.9723
C -1.6600 -1.2493 3.7472
C 0.1945 1.9767 -1.1820
SMILES: C[Si](C)(C)/C=C\C(=O)CCc1ccccc1

23
C9H11NOS
H 0.7498 0.5837 1.8324
H -1.9191 -0.0956 -1.2317
H -0.8769 -3.2531 -0.4983
H 0.8514 -0.7156 3.0744
H -1.9331 2.2316 -2.0895
C 0.2376 -1.5213 -0.3910
O -1.8602 -1.5109 3.0337
N -1.0182 -2.2692 -0.3071
C 0.1899 2.4824 -1.9019
H 2.3241 0.1058 -0.7709
C 1.3882 1.8809 -1.5317
C -1.0004 1.7709 -1.7964
H 0.1316 -2.6424 1.5396
C 0.2247 0.0536 2.6262
C -1.0001 0.4657 -1.3167
H 1.1325 -2.0784 -0.6451
H 2.3184 2.4246 -1.6179
C 1.3903 0.5757 -1.0543
H -0.1124 0.7511 3.3884
C 0.1970 -0.1376 -0.9392
S -1.2504 -0.7136 1.9433
H 0.1849 3.4966 -2.2747
C -0.3497 -1.8849 0.9283
SMILES: C[S@](=O)[C@H]1N[C@H]1c1ccccc1

23
C9H11NOS
H 2.0862 -0.1862 3.6246
H -2.1316 2.3918 -3.0451
H -0.1222 1.9935 -4.4352
O -1.2124 -1.3913 3.0936
C 0.3669 -0.2812 1.3508
H -1.6773 -0.5668 0.6649
C 1.2909 -0.9167 3.7649
C -0.2309 1.4943 -3.4829
H 1.3654 -0.7258 -1.4675
C -1.4987 1.0718 -1.4789
C -1.3593 1.7181 -2.7019
H 1.1039 -1.0674 4.8247
C -0.6627 -0.4514 0.3001
N 0.2663 -1.5438 0.6411
H 1.5338 -1.8605 3.2811
H -2.3795 1.2434 -0.8735
C 0.7536 0.6182 -3.0368
H 1.2453 0.3264 1.1683
H -0.2427 -2.1930 1.2434
C 0.6158 -0.0276 -1.8138
H 1.6273 0.4325 -3.6456
C -0.5108 0.1997 -1.0252
S -0.2272 -0.2781 3.0486
SMILES: C[S@](=O)[C@H]1N[C@@H]1c1ccccc1

23
C9H11NOS
C 2.2631 1.2956 1.5198
C 0.1618 0.8042 0.4319
C -0.5772 0.3587 -0.7749
C 1.5911 1.5691 2.7057
H -1.6464 -1.3470 0.2126
H -0.3239 1.6897 3.6682
H -1.5883 1.0251 1.6413
H 2.0742 0.7103 -0.5374
C -0.1025 -2.6540 -2.0600
C -0.5089 1.0870 1.6210
H 0.6912 -1.9129 -2.1244
H -0.0365 -3.3607 -2.8830
H 2.1430 1.8678 3.5855
S -1.6788 -1.8082 -2.2004
N -2.0395 0.5327 -0.7898
O -1.5649 -0.8417 -3.3234
H -2.3153 0.7082 -1.7557
H -0.0781 0.5018 -1.7270
H -0.0678 -3.1823 -1.1080
C 1.5504 0.9159 0.3877
C -1.4901 -0.8085 -0.7150
H 3.3394 1.3824 1.4739
C 0.2040 1.4668 2.7517
SMILES: C[S@](=O)[C@@H]1N[C@H]1c1ccccc1

19
C7H11Cl
C 1.2624 -1.3228 0.1335
H 1.2231 1.8657 -0.7268
C 1.3601 1.1277 0.0578
C -1.6273 0.6882 0.3614
H -0.6908 0.6013 -1.5567
C 0.6646 -0.1562 -0.1306
H -1.7001 0.0916 1.2718
H 0.7594 -2.2647 -0.0267
H -1.2197 1.6615 0.6312
C -1.3734 -1.3573 -1.0605
H -0.7682 -1.8845 -1.7967
H 2.5503 2.5221 1.1096
C 2.1007 1.5421 1.0868
H -1.4976 -2.0052 -0.1920
H 2.2743 -1.3568 0.5081
Cl 2.4212 0.6294 2.5151
H -2.3602 -1.1866 -1.4892
H -2.6325 0.8353 -0.0331
C -0.7462 -0.0307 -0.6628
SMILES: C=C(/C=C\Cl)C(C)C

19
C4H8F3N3S
H 1.3576 -1.7082 -0.2544
C 1.6342 -1.1534 0.6385
C -1.3733 -0.3310 -0.2738
C -1.4318 0.7338 -2.4971
H 0.4343 1.6660 1.9920
H 2.6653 -0.8202 0.5463
F -2.5719 1.4010 -2.3725
C 1.0927 0.8038 1.9470
F -0.5731 1.5113 -3.1669
H 2.1241 1.1399 1.8691
F -1.6737 -0.3377 -3.2418
H -0.8424 -1.0893 1.5074
H 1.5513 -1.8131 1.5110
N 0.7681 0.0160 0.7640
N -0.5744 -0.3852 0.8301
S -2.8293 -1.0978 -0.3170
H 0.0883 0.8155 -1.0851
H 0.9816 0.2190 2.8682
N -0.8276 0.4297 -1.2650
SMILES: CN(C)NC(=S)NC(F)(F)F